# Calculated bond lengths and angles (isolated molecules, atoms numbered as in the SMILES, hydrogens last)

## NC[C@@H]1CN(C=O)CCO1

bond: length (Å)
N1-C2: 1.459
C2-C3: 1.514
C3-C4: 1.523
C4-N5: 1.448
N5-C6: 1.353
C6=O7: 1.216
N5-C8: 1.448
C8-C9: 1.516
C9-O10: 1.419
O10-C3: 1.422

angle: value (degrees)
N1-C2-C3: 110.3
C2-C3-C4: 113.2
C2-C3-O10: 106.7
C4-C3-O10: 110.1
C3-C4-N5: 109.5
C4-N5-C6: 123.0
C4-N5-C8: 115.4
C6-N5-C8: 121.3
N5-C6-O7: 125.4
N5-C8-C9: 108.7
C8-C9-O10: 111.0
C9-O10-C3: 111.9

## Brc1nccc(C2CCC2)n1

bond: length (Å)
Br1-C2: 1.890
C2:N3: 1.324
N3:C4: 1.336
C4:C5: 1.385
C5:C6: 1.392
C6-C7: 1.491
C7-C8: 1.550
C8-C9: 1.543
C9-C10: 1.543
C6:N11: 1.342
N11:C2: 1.321
C10-C7: 1.550

angle: value (degrees)
Br1-C2-N3: 115.6
Br1-C2-N11: 115.6
N3-C2-N11: 128.8
C2-N3-C4: 114.5
N3-C4-C5: 122.6
C4-C5-C6: 117.4
C5-C6-C7: 122.8
C5-C6-N11: 120.6
C7-C6-N11: 116.6
C6-C7-C8: 118.1
C6-C7-C10: 118.1
C8-C7-C10: 87.5
C7-C8-C9: 88.4
C8-C9-C10: 88.1